Calculated enthalpies of homolysis (gas phase, 298.15 K, some bonds left out, machine-learned potential, ±0.02 eV)

**B(CC1CC1)C1CCC1**

| bond | radicals formed | enthalpy of homolysis (eV) |
| --- | --- | --- |
| C-B | [BH]C1CCC1 + [CH2]C1CC1 | 4.294 |
| C-C | [CH2]BC1CCC1 + [CH]1CC1 | 3.919 |
| C-B | [BH]CC1CC1 + [CH]1CCC1 | 4.400 |
| B-H | [B](CC1CC1)C1CCC1 + [H] (hydrogen atom) | 4.480 |
| C-H | B([CH]C1CC1)C1CCC1 + [H] (hydrogen atom) | 3.730 |
| C-H | B(C[C]1CC1)C1CCC1 + [H] (hydrogen atom) | 4.558 |
| C-H | B(CC1[CH]C1)C1CCC1 + [H] (hydrogen atom) | 4.703 |
| C-H | B(CC1CC1)[C]1CCC1 + [H] (hydrogen atom) | 3.767 |
| C-H | B(CC1CC1)C1[CH]CC1 + [H] (hydrogen atom) | 4.065 |
| C-H | B(CC1CC1)C1C[CH]C1 + [H] (hydrogen atom) | 4.302 |

**B(CC1CC1)c1ccco1**

| bond | radicals formed | enthalpy of homolysis (eV) |
| --- | --- | --- |
| C-B | [BH]c1ccco1 + [CH2]C1CC1 | 4.311 |
| C-C | [CH2]Bc1ccco1 + [CH]1CC1 | 3.836 |
| C-B | [BH]CC1CC1 + [c]1ccco1 | 5.712 |
| B-H | [B](CC1CC1)c1ccco1 + [H] (hydrogen atom) | 4.528 |
| C-H | B([CH]C1CC1)c1ccco1 + [H] (hydrogen atom) | 3.628 |
| C-H | B(C[C]1CC1)c1ccco1 + [H] (hydrogen atom) | 4.537 |
| C-H | B(CC1[CH]C1)c1ccco1 + [H] (hydrogen atom) | 4.691 |
| C-H | B(CC1CC1)c1[c]cco1 + [H] (hydrogen atom) | 5.176 |
| C-H | B(CC1CC1)c1c[c]co1 + [H] (hydrogen atom) | 5.198 |
| C-H | B(CC1CC1)c1cc[c]o1 + [H] (hydrogen atom) | 5.133 |

**B(CCc1ccccc1)c1cccs1**

| bond | radicals formed | enthalpy of homolysis (eV) |
| --- | --- | --- |
| C-B | [BH]c1cccs1 + [CH2]Cc1ccccc1 | 4.447 |
| C-C | [CH2]Bc1cccs1 + [CH2]c1ccccc1 (benzyl radical) | 2.974 |
| C-B | [BH]CCc1ccccc1 + [c]1cccs1 | 5.645 |
| B-H | [B](CCc1ccccc1)c1cccs1 + [H] (hydrogen atom) | 4.519 |
| C-H | B([CH]Cc1ccccc1)c1cccs1 + [H] (hydrogen atom) | 3.893 |
| C-H | B(C[CH]c1ccccc1)c1cccs1 + [H] (hydrogen atom) | 3.697 |
| C-H | B(CCc1[c]cccc1)c1cccs1 + [H] (hydrogen atom) | 4.871 |
| C-H | B(CCc1c[c]ccc1)c1cccs1 + [H] (hydrogen atom) | 4.874 |
| C-H | B(CCc1cc[c]cc1)c1cccs1 + [H] (hydrogen atom) | 4.895 |
| C-H | B(CCc1ccccc1)c1[c]ccs1 + [H] (hydrogen atom) | 4.981 |
| C-H | B(CCc1ccccc1)c1c[c]cs1 + [H] (hydrogen atom) | 5.009 |
| C-H | B(CCc1ccccc1)c1cc[c]s1 + [H] (hydrogen atom) | 5.058 |

**B(Cc1ccccc1)C1CCC1**

| bond | radicals formed | enthalpy of homolysis (eV) |
| --- | --- | --- |
| C-B | [BH]C1CCC1 + [CH2]c1ccccc1 (benzyl radical) | 3.976 |
| C-C | [CH2]BC1CCC1 + [c]1ccccc1 (phenyl radical) | 4.185 |
| C-B | [BH]Cc1ccccc1 + [CH]1CCC1 | 4.442 |
| B-H | [B](Cc1ccccc1)C1CCC1 + [H] (hydrogen atom) | 4.498 |
| C-H | B([CH]c1ccccc1)C1CCC1 + [H] (hydrogen atom) | 3.645 |
| C-H | B(Cc1[c]cccc1)C1CCC1 + [H] (hydrogen atom) | 4.870 |
| C-H | B(Cc1c[c]ccc1)C1CCC1 + [H] (hydrogen atom) | 4.871 |
| C-H | B(Cc1cc[c]cc1)C1CCC1 + [H] (hydrogen atom) | 4.897 |
| C-H | B(Cc1ccccc1)[C]1CCC1 + [H] (hydrogen atom) | 3.768 |
| C-H | B(Cc1ccccc1)C1[CH]CC1 + [H] (hydrogen atom) | 4.104 |
| C-H | B(Cc1ccccc1)C1C[CH]C1 + [H] (hydrogen atom) | 4.302 |

**B(Cc1ccccc1)c1cccs1**

| bond | radicals formed | enthalpy of homolysis (eV) |
| --- | --- | --- |
| C-B | [BH]c1cccs1 + [CH2]c1ccccc1 (benzyl radical) | 3.976 |
| C-C | [CH2]Bc1cccs1 + [c]1ccccc1 (phenyl radical) | 4.142 |
| C-B | [BH]Cc1ccccc1 + [c]1cccs1 | 5.686 |
| B-H | [B](Cc1ccccc1)c1cccs1 + [H] (hydrogen atom) | 4.514 |
| C-H | B([CH]c1ccccc1)c1cccs1 + [H] (hydrogen atom) | 3.533 |
| C-H | B(Cc1[c]cccc1)c1cccs1 + [H] (hydrogen atom) | 4.878 |
| C-H | B(Cc1c[c]ccc1)c1cccs1 + [H] (hydrogen atom) | 4.874 |
| C-H | B(Cc1cc[c]cc1)c1cccs1 + [H] (hydrogen atom) | 4.895 |
| C-H | B(Cc1ccccc1)c1[c]ccs1 + [H] (hydrogen atom) | 4.987 |
| C-H | B(Cc1ccccc1)c1c[c]cs1 + [H] (hydrogen atom) | 5.016 |
| C-H | B(Cc1ccccc1)c1cc[c]s1 + [H] (hydrogen atom) | 5.054 |

**B(Cc1ccncc1)C1CCC1**

| bond | radicals formed | enthalpy of homolysis (eV) |
| --- | --- | --- |
| C-B | [BH]C1CCC1 + [CH2]c1ccncc1 | 4.039 |
| C-C | [CH2]BC1CCC1 + [c]1ccncc1 | 4.206 |
| C-B | [BH]Cc1ccncc1 + [CH]1CCC1 | 4.489 |
| B-H | [B](Cc1ccncc1)C1CCC1 + [H] (hydrogen atom) | 4.502 |
| C-H | B([CH]c1ccncc1)C1CCC1 + [H] (hydrogen atom) | 3.720 |
| C-H | B(Cc1[c]cncc1)C1CCC1 + [H] (hydrogen atom) | 4.895 |
| C-H | B(Cc1c[c]ncc1)C1CCC1 + [H] (hydrogen atom) | 4.645 |
| C-H | B(Cc1ccncc1)[C]1CCC1 + [H] (hydrogen atom) | 3.716 |
| C-H | B(Cc1ccncc1)C1[CH]CC1 + [H] (hydrogen atom) | 4.183 |
| C-H | B(Cc1ccncc1)C1C[CH]C1 + [H] (hydrogen atom) | 4.302 |

**BC**

| bond | radicals formed | enthalpy of homolysis (eV) |
| --- | --- | --- |
| C-B | [BH2] + [CH3] (methyl radical) | 4.565 |
| B-H | [BH]C + [H] (hydrogen atom) | 4.519 |
| C-H | B[CH2] + [H] (hydrogen atom) | 4.102 |

**BCB(O)O**

| bond | radicals formed | enthalpy of homolysis (eV) |
| --- | --- | --- |
| C-B | [BH2] + [CH2]B(O)O | 4.463 |
| C-B | B[CH2] + O[B]O | 4.285 |
| B-O | BC[B]O + [OH] (hydroxyl radical) | 6.451 |
| B-H | [BH]CB(O)O + [H] (hydrogen atom) | 4.511 |
| C-H | B[CH]B(O)O + [H] (hydrogen atom) | 4.061 |
| O-H | BCB([O])O + [H] (hydrogen atom) | 4.950 |